Enthalpies of homolysis, calculated (isolated molecules, 298.15 K, machine-learned potential, ±0.02 eV)

CCC#CCOC:

bond: radicals formed; enthalpy of homolysis (eV)
- C-O: [CH2]C#CCC + C[O]; 3.123
- C-C: [CH3] + [CH2]C#CCOC; 3.412
- C-O: CCC#CC[O] + [CH3]; 3.664
- C-H: CCC#C[CH]OC + [H]; 3.706
- C-H: C[CH]C#CCOC + [H]; 3.836
- C-H: [CH2]OCC#CCC + [H]; 4.195
- C-H: [CH2]CC#CCOC + [H]; 4.438
- C-C: [C]#CCC + [CH2]OC; 5.155
- C-C: [CH2]C + [C]#CCOC; 5.377

CCC#CCOC(C)=O:

- C-O: [CH2]C#CCC + CC([O])=O; 3.229
- C-C: [CH3] + [CH2]C#CCOC(C)=O; 3.419
- C-H: CCC#C[CH]OC(C)=O + [H]; 3.781
- C-H: C[CH]C#CCOC(C)=O + [H]; 3.842
- C-C: CCC#CCO[C]=O + [CH3]; 4.094
- C-H: [CH2]C(=O)OCC#CCC + [H]; 4.274
- C-O: CCC#CC[O] + C[C]=O; 4.331
- C-H: [CH2]CC#CCOC(C)=O + [H]; 4.440
- C-C: [C]#CCC + [CH2]OC(C)=O; 5.244
- C-C: [CH2]C + [C]#CCOC(C)=O; 5.423

CCC#CCS(C)(=O)=O:

- C-S: [CH2]C#CCC + C[S](=O)=O; 2.572
- C-S: CCC#CC[S](=O)=O + [CH3]; 3.150
- C-C: [CH3] + [CH2]C#CCS(C)(=O)=O; 3.426
- C-H: C[CH]C#CCS(C)(=O)=O + [H]; 3.833
- C-H: CCC#C[CH]S(C)(=O)=O + [H]; 3.918
- C-H: [CH2]CC#CCS(C)(=O)=O + [H]; 4.440
- C-H: [CH2]S(=O)(=O)CC#CCC + [H]; 4.541
- C-C: [C]#CCC + [CH2]S(C)(=O)=O; 5.462
- C-C: [CH2]C + [C]#CCS(C)(=O)=O; 5.463

CCC#CCS(C)=O:

- C-S: [CH2]C#CCC + C[S]=O; 1.857
- C-S: CCC#CC[S]=O + [CH3]; 2.401
- C-C: [CH3] + [CH2]C#CCS(C)=O; 3.408
- C-H: C[CH]C#CCS(C)=O + [H]; 3.823
- C-H: CCC#C[CH]S(C)=O + [H]; 3.892
- C-H: [CH2]S(=O)CC#CCC + [H]; 4.408
- C-H: [CH2]CC#CCS(C)=O + [H]; 4.444
- C-C: [C]#CCC + [CH2]S(C)=O; 5.392
- C-C: [CH2]C + [C]#CCS(C)=O; 5.437

CCC#C[Si](C)(C)C:

- C-C: [CH3] + [CH2]C#C[Si](C)(C)C; 3.375
- C-H: C[CH]C#C[Si](C)(C)C + [H]; 3.794
- C-Si: CCC#C[Si](C)C + [CH3]; 3.994
- C-H: [CH2][Si](C)(C)C#CCC + [H]; 4.414
- C-H: [CH2]CC#C[Si](C)(C)C + [H]; 4.438
- C-C: [CH2]C + [C]#C[Si](C)(C)C; 5.315
- C-Si: [C]#CCC + C[Si](C)C; 5.789

CCCC#CC(C)=O:

- C-C: [CH2]C + [CH2]C#CC(C)=O; 3.353
- C-C: CCCC#C[C]=O + [CH3]; 3.616
- C-H: CC[CH]C#CC(C)=O + [H]; 3.793
- C-C: [CH3] + [CH2]CC#CC(C)=O; 3.941
- C-H: [CH2]C(=O)C#CCCC + [H]; 4.166
- C-H: C[CH]CC#CC(C)=O + [H]; 4.335
- C-H: [CH2]CCC#CC(C)=O + [H]; 4.411
- C-C: [C]#CCCC + C[C]=O; 5.017
- C-C: [CH2]CC + [C]#CC(C)=O; 5.431

CCCC#CCCl:

- C-Cl: [CH2]C#CCCC + [Cl]; 3.043
- C-C: [CH2]C + [CH2]C#CCCl; 3.390
- C-H: CCCC#C[CH]Cl + [H]; 3.767
- C-H: CC[CH]C#CCCl + [H]; 3.859
- C-C: [CH3] + [CH2]CC#CCCl; 3.940
- C-H: C[CH]CC#CCCl + [H]; 4.339
- C-H: [CH2]CCC#CCCl + [H]; 4.411
- C-C: [C]#CCCC + [CH2]Cl; 5.206
- C-C: [CH2]CC + [C]#CCCl; 5.471

CCCC#CCOC:

- C-O: [CH2]C#CCCC + C[O]; 3.127
- C-C: [CH2]C + [CH2]C#CCOC; 3.390
- C-H: CCCC#C[CH]OC + [H]; 3.640
- C-O: CCCC#CC[O] + [CH3]; 3.667
- C-H: CC[CH]C#CCOC + [H]; 3.848
- C-C: [CH3] + [CH2]CC#CCOC; 3.936
- C-H: [CH2]OCC#CCCC + [H]; 4.196
- C-H: C[CH]CC#CCOC + [H]; 4.338
- C-H: [CH2]CCC#CCOC + [H]; 4.409
- C-C: [C]#CCCC + [CH2]OC; 5.160
- C-C: [CH2]CC + [C]#CCOC; 5.412